Computed conformers (isolated molecules, atoms numbered as in the SMILES, hydrogens last, ±0.4 kJ/mol):

CC/C=C\[C@@H]1C[C@H]1C(=O)OC:

conformer: shape, energy above the lowest (kJ/mol)
1: C1-C2-C3-C4 -112°; C3-C4-C5-C6 145°; C6-C7-C8-O9 28°; C7-C8-O10-C11 -180°, 0.00
2: C1-C2-C3-C4 118°; C3-C4-C5-C6 -55°; C6-C7-C8-O9 32°; C7-C8-O10-C11 -179°, 0.85
3: C1-C2-C3-C4 119°; C3-C4-C5-C6 147°; C6-C7-C8-O9 30°; C7-C8-O10-C11 180°, 0.95
4: C1-C2-C3-C4 110°; C3-C4-C5-C6 39°; C6-C7-C8-O9 32°; C7-C8-O10-C11 -180°, 8.69

C[S@@](=O)C(=O)/C=C/[C@@H](O)[S@@](C)=O:

1: C1-S2-C4-O5 58°; S2-C4-C6-C7 -1°; C6-C7-C8-O9 -7°; C7-C8-O9-H19 88°; C7-C8-S10-C11 160°; hydrogen bond O9-H···O12 1.91 Å, 0.00
2: C1-S2-C4-O5 65°; S2-C4-C6-C7 -177°; C6-C7-C8-O9 -5°; C7-C8-O9-H19 85°; C7-C8-S10-C11 162°; hydrogen bond O9-H···O12 1.96 Å, 0.15
3: C1-S2-C4-O5 67°; S2-C4-C6-C7 -175°; C6-C7-C8-O9 147°; C7-C8-O9-H19 159°; C7-C8-S10-C11 89°; hydrogen bond O9-H···O12 2.05 Å, 3.54
4: C1-S2-C4-O5 64°; S2-C4-C6-C7 -179°; C6-C7-C8-O9 132°; C7-C8-O9-H19 88°; C7-C8-S10-C11 163°; hydrogen bond O9-H···O12 1.92 Å, 3.77
5: C1-S2-C4-O5 63°; S2-C4-C6-C7 -177°; C6-C7-C8-O9 -9°; C7-C8-O9-H19 166°; C7-C8-S10-C11 79°; hydrogen bond O9-H···O12 2.19 Å, 6.46

C=C[C@@H](O)/C=C/C(=O)CC:

1: C1-C2-C3-O4 121°; C2-C3-O4-H15 -53°; C2-C3-C5-C6 -117°; C5-C6-C7-O8 0°; C6-C7-C9-C10 180°, 0.00
2: C1-C2-C3-O4 121°; C2-C3-O4-H15 -52°; C2-C3-C5-C6 -116°; C5-C6-C7-O8 -179°; C6-C7-C9-C10 177°, 1.97
3: C1-C2-C3-O4 -4°; C2-C3-O4-H15 -180°; C2-C3-C5-C6 116°; C5-C6-C7-O8 -180°; C6-C7-C9-C10 -180°, 2.62
4: C1-C2-C3-O4 -7°; C2-C3-O4-H15 -58°; C2-C3-C5-C6 -122°; C5-C6-C7-O8 3°; C6-C7-C9-C10 -179°, 2.91
5: C1-C2-C3-O4 123°; C2-C3-O4-H15 -52°; C2-C3-C5-C6 -117°; C5-C6-C7-O8 4°; C6-C7-C9-C10 72°, 4.59